Computed enthalpies of isomers (isolated molecules, 298.15 K, ±1.1 kJ/mol)

C5H8O4

isomer: ΔH relative to the lowest isomer listed (kJ/mol)
- COCO/C=C\C(=O)O: 13
- COCO/C=C/C(=O)O: 0

C12H21FN7OPSSi

- C#CN(C(=O)N(c1nnsn1)[Si](C)(C)C)N(C=C)[P@](C)C[C@H](N)F: 4
- C#CN(C(=O)N(c1nnsn1)[Si](C)(C)C)N(C=C)[P@](C)C[C@@H](N)F: 0